Relaxed molecules: calculated positions (Å); atoms in the order of the SMILES, hydrogens last

C1=C[C@H](c2ccco2)[C@H](c2ccncc2)CC1:

32
C1=C[C@H](c2ccco2)[C@H](c2ccncc2)CC1
C 1.67 -1.27 2.46
C 1.91 -1.42 1.16
C 0.92 -1.04 0.08
C 1.42 0.15 -0.67
C 2.13 1.25 -0.32
C 2.23 2.06 -1.50
C 1.57 1.38 -2.48
O 1.08 0.21 -1.99
C -0.49 -0.82 0.70
C -1.46 -0.32 -0.34
C -1.67 1.04 -0.57
C -2.55 1.42 -1.57
N -3.23 0.57 -2.34
C -3.03 -0.73 -2.11
C -2.17 -1.21 -1.13
C -0.38 0.05 1.94
C 0.42 -0.66 3.02
H 2.42 -1.60 3.17
H 2.85 -1.85 0.83
H 0.85 -1.86 -0.64
H 2.54 1.45 0.65
H 2.72 3.01 -1.61
H 1.38 1.58 -3.51
H -0.83 -1.81 1.01
H -1.15 1.79 0.00
H -2.73 2.47 -1.77
H -3.58 -1.42 -2.74
H -2.05 -2.28 -1.00
H -1.38 0.30 2.30
H 0.11 0.99 1.68
H 0.67 0.03 3.82
H -0.19 -1.45 3.48

Double bond: C1=C2
Aromatic bonds: C4:C5, C4:O8, C5:C6, C6:C7, C7:O8, C10:C11, C10:C15, C11:C12, C12:N13, N13:C14, C14:C15

Angles: C2–C1–C17 124°, C1–C2–C3 123°, C2–C3–C4 110°, C2–C3–C9 110°, C4–C3–C9 113°, C3–C4–C5 134°, C3–C4–O8 116°, C5–C4–O8 110°, C4–C5–C6 106°, C5–C6–C7 106°, C6–C7–O8 110°, C4–O8–C7 107°, C3–C9–C10 111°, C3–C9–C16 110°, C10–C9–C16 115°, C9–C10–C11 122°, C9–C10–C15 121°, C11–C10–C15 117°, C10–C11–C12 119°, C11–C12–N13 124°, C12–N13–C14 116°, N13–C14–C15 123°, C10–C15–C14 120°, C9–C16–C17 111°, C1–C17–C16 111°

CC#C/C=C/N(C)Cc1ccccc1:

29
CC#C/C=C/N(C)Cc1ccccc1
C -4.51 3.56 -0.37
C -3.44 2.72 0.16
C -2.55 2.03 0.60
C -1.52 1.21 1.13
C -0.24 1.32 0.70
N 0.85 0.65 1.21
C 0.62 -0.35 2.22
C 1.96 0.40 0.30
C 1.83 -0.89 -0.48
C 2.77 -1.90 -0.33
C 2.64 -3.10 -1.03
C 1.56 -3.30 -1.88
C 0.61 -2.29 -2.03
C 0.74 -1.10 -1.33
H -5.21 3.84 0.42
H -4.10 4.47 -0.80
H -5.07 3.04 -1.15
H -1.79 0.50 1.91
H -0.01 2.01 -0.09
H 1.58 -0.71 2.58
H 0.08 0.09 3.05
H 0.05 -1.21 1.83
H 2.03 1.25 -0.38
H 2.88 0.37 0.89
H 3.61 -1.75 0.33
H 3.39 -3.88 -0.91
H 1.46 -4.23 -2.42
H -0.24 -2.44 -2.68
H -0.01 -0.32 -1.44

Double bond: C4=C5
Triple bond: C2#C3
Aromatic bonds: C9:C10, C9:C14, C10:C11, C11:C12, C12:C13, C13:C14

Angles: C1–C2–C3 180°, C2–C3–C4 179°, C3–C4–C5 121°, C4–C5–N6 126°, C5–N6–C7 118°, C5–N6–C8 117°, C7–N6–C8 116°, N6–C8–C9 114°, C8–C9–C10 120°, C8–C9–C14 121°, C10–C9–C14 119°, C9–C10–C11 121°, C10–C11–C12 120°, C11–C12–C13 119°, C12–C13–C14 120°, C9–C14–C13 121°

COCc1cccc(/C=C\N(C)C)c1:

31
COCc1cccc(/C=C\N(C)C)c1
C 2.46 1.28 2.14
O 1.73 0.74 3.22
C 0.82 -0.25 2.81
C -0.30 0.29 1.95
C -1.07 1.36 2.41
C -2.12 1.84 1.64
C -2.40 1.26 0.40
C -1.62 0.20 -0.09
C -1.97 -0.40 -1.38
C -1.20 -1.10 -2.23
N 0.18 -1.33 -2.16
C 1.02 -0.14 -2.07
C 0.66 -2.23 -3.19
C -0.57 -0.27 0.71
H 3.18 1.98 2.55
H 2.99 0.50 1.59
H 1.80 1.81 1.44
H 0.42 -0.68 3.73
H 1.35 -1.05 2.26
H -0.84 1.80 3.37
H -2.72 2.66 1.99
H -3.22 1.63 -0.20
H -3.00 -0.30 -1.67
H -1.69 -1.56 -3.08
H 0.67 0.51 -1.27
H 2.04 -0.45 -1.85
H 1.01 0.42 -3.01
H 0.61 -1.78 -4.19
H 0.06 -3.14 -3.20
H 1.69 -2.50 -2.99
H 0.02 -1.10 0.35

Double bond: C9=C10
Aromatic bonds: C4:C5, C4:C14, C5:C6, C6:C7, C7:C8, C8:C14

Angles: C1–O2–C3 112°, O2–C3–C4 113°, C3–C4–C5 120°, C3–C4–C14 121°, C5–C4–C14 120°, C4–C5–C6 120°, C5–C6–C7 120°, C6–C7–C8 121°, C7–C8–C9 119°, C7–C8–C14 118°, C9–C8–C14 123°, C8–C9–C10 129°, C9–C10–N11 128°, C10–N11–C12 116°, C10–N11–C13 113°, C12–N11–C13 111°, C4–C14–C8 121°

C=C[C@H](CO)S/C=C\CCO:

25
C=C[C@H](CO)S/C=C\CCO
C -0.13 -2.68 2.21
C 0.89 -2.08 1.58
C 1.20 -0.62 1.66
C 0.39 0.17 2.67
O 0.84 1.50 2.78
S 1.10 0.15 0.00
C -0.57 -0.17 -0.40
C -1.28 0.56 -1.28
C -0.75 1.75 -2.01
C 0.08 1.37 -3.23
O -0.66 0.61 -4.17
H -0.81 -2.15 2.85
H -0.29 -3.74 2.10
H 1.54 -2.66 0.94
H 2.26 -0.49 1.90
H 0.51 -0.28 3.65
H -0.67 0.13 2.40
H 0.82 1.88 1.89
H -1.01 -1.05 0.07
H -2.29 0.23 -1.49
H -0.11 2.34 -1.34
H -1.57 2.38 -2.33
H 0.41 2.26 -3.76
H 0.97 0.82 -2.91
H -0.87 -0.24 -3.77

Double bonds: C1=C2, C7=C8

Angles: C1–C2–C3 125°, C2–C3–C4 116°, C2–C3–S6 111°, C4–C3–S6 111°, C3–C4–O5 112°, C3–S6–C7 101°, S6–C7–C8 124°, C7–C8–C9 124°, C8–C9–C10 113°, C9–C10–O11 112°